Computed bonds broken and formed (gas phase, 298.15 K, bond dissociation enthalpies in kJ/mol, ±2 kJ/mol):

CC(=O)C1CCCCC1C=O + hydrogen peroxide, OO -> formic acid, O=CO + CC(=O)C1CCCCC1O: ΔH -304.1 kJ/mol
  broken: C-C in CC(=O)C1CCCCC1C=O 354.2, O-O in hydrogen peroxide, OO 209.5
  formed: C-O in formic acid, O=CO 456.8, C-O in CC(=O)C1CCCCC1O 411.0

O=C(O)c1c[nH]c2cc(S)ccc12 + ammonia, N -> hydroxylamine, NO + O=Cc1c[nH]c2cc(S)ccc12: ΔH 261.6 kJ/mol
  broken: O-C in O=C(O)c1c[nH]c2cc(S)ccc12 456.0, N-H in ammonia, N 448.6
  formed: O-N in hydroxylamine, NO 265.9, C-H in O=Cc1c[nH]c2cc(S)ccc12 377.1